# Computed acidities (gas phase, 298.15 K, from a machine-learned potential, ±0.5 kcal/mol)

## CCC1CC(=O)N(Cc2ccccc2)C1

ion formed: atom, deprotonation enthalpy (kcal/mol)
CCC1[CH-]C(=O)N(Cc2ccccc2)C1: C, 370.5

## CCC(=O)NCCl

CCC(=O)[N-]CCl: N, 348.2

## CC(=O)Nc1cccc(CCOC(C)=O)c1

CC(=O)[N-]c1cccc(CCOC(C)=O)c1: N, 344.2
[CH2-]C(=O)OCCc1cccc(NC(C)=O)c1: C, 361.7
[CH2-]C(=O)Nc1cccc(CCOC(C)=O)c1: C, 366.2

## NCc1nnc(N)o1

[NH-]c1nnc(CN)o1: N, 349.0
[NH-]Cc1nnc(N)o1: N, 385.3

## CSC=CC(C=O)C(C)=O

CSC=C[C-](C=O)C(C)=O: C, 328.4
[CH2-]C(=O)C(C=O)C=CSC: C, 354.4

## CC(C)C1CC(Cc2ccccc2)C(=O)O1

CC(C)C1C[C-](Cc2ccccc2)C(=O)O1: C, 363.1

## C=NOC(=O)CC(=C)C

C=NOC(=O)[CH-]C(=C)C: C, 352.9

## CN(C)NC(N)=S

CN(C)[N-]C(N)=S: N, 348.1
CN(C)NC([NH-])=S: N, 349.3